**Vibrations, calculated (isolated molecules, harmonic)**

**C#CCBCC(C)=O, C6H9BO**

Vibrational wavenumbers, cm⁻¹: 28, 58, 87, 112, 132, 175, 294, 307, 366, 500, 542, 570, 587, 621, 635, 656, 791, 831, 919, 961, 1000, 1022, 1033, 1124, 1150, 1192, 1262, 1268, 1310, 1394, 1411, 1417, 1474, 1488, 1770, 2175, 2608, 2988, 3004, 3042, 3051, 3097, 3111, 3165, 3464
Zero-point energy: 83.2 kcal/mol
Entropy at 298.15 K (vibrations below 60 cm^-1 counted as 60): 412.6 J/(mol K)
Rotational constants (GHz): 4.402, 0.898, 0.841

**C#CCBCCCO, C6H11BO**

Vibrational wavenumbers, cm⁻¹: 10, 63, 71, 113, 139, 194, 277, 306, 310, 345, 476, 498, 586, 604, 629, 652, 786, 815, 884, 939, 982, 1006, 1053, 1065, 1109, 1136, 1164, 1196, 1234, 1268, 1314, 1328, 1386, 1392, 1418, 1421, 1424, 1482, 1514, 2172, 2596, 2972, 3004, 3007, 3012, 3032, 3045, 3081, 3104, 3465, 3849
Zero-point energy: 98.5 kcal/mol
Entropy at 298.15 K (vibrations below 60 cm^-1 counted as 60): 420.8 J/(mol K)
Rotational constants (GHz): 3.551, 0.865, 0.729

**C#CCBCCO, C5H9BO**

Vibrational wavenumbers, cm⁻¹: 32, 74, 81, 127, 191, 284, 304, 333, 428, 485, 588, 608, 630, 654, 797, 850, 977, 1005, 1032, 1032, 1067, 1148, 1184, 1220, 1257, 1274, 1318, 1346, 1409, 1418, 1464, 1529, 2174, 2588, 3001, 3006, 3012, 3025, 3044, 3049, 3466, 3854
Zero-point energy: 80.6 kcal/mol
Entropy at 298.15 K (vibrations below 60 cm^-1 counted as 60): 393.8 J/(mol K)
Rotational constants (GHz): 5.325, 1.140, 0.955

**C#CCBCO, C4H7BO**

Vibrational wavenumbers, cm⁻¹: 32, 121, 148, 203, 299, 326, 462, 503, 528, 619, 625, 650, 825, 951, 980, 986, 1094, 1133, 1181, 1219, 1248, 1315, 1402, 1416, 1462, 2176, 2636, 2968, 2997, 3016, 3044, 3467, 3857
Zero-point energy: 62.7 kcal/mol
Entropy at 298.15 K (vibrations below 60 cm^-1 counted as 60): 355.9 J/(mol K)
Rotational constants (GHz): 14.007, 1.461, 1.344